# Reaction enthalpies from bond strengths, computed (isolated molecules, 298.15 K, bond dissociation enthalpies in kJ/mol, ±3 kJ/mol)

NC(=O)CC(=O)Nc1cccc(CO)c1 + methane (C) → ethanol (CCO) + NC(=O)CC(=O)Nc1ccccc1; broken C-C in NC(=O)CC(=O)Nc1cccc(CO)c1 414.5, C-H in methane (C) 438.0; formed C-C in ethanol (CCO) 363.9, C-H in NC(=O)CC(=O)Nc1ccccc1 470.6; ΔH 852.5 - 834.5 = 18.0 kJ/mol